Calculated conformers (gas phase, atoms numbered as in the SMILES, hydrogens last, from a machine-learned potential, ±0.4 kJ/mol)

**C[C@H](CNC1CCCC1)C1CCCCC1**

{"conformer": "1", "shape": "C1-C2-C3-N4 70°; C2-C3-N4-C5 -176°; C3-N4-C5-C6 -59°; C1-C2-C10-C11 74°; C2 on C10 equatorial", "energy_above_the_lowest_kj_per_mol": 0.00}
{"conformer": "2", "shape": "C1-C2-C3-N4 140°; C2-C3-N4-C5 173°; C3-N4-C5-C6 -173°; C1-C2-C10-C11 175°; C2 on C10 equatorial", "energy_above_the_lowest_kj_per_mol": 4.44}
{"conformer": "3", "shape": "C1-C2-C3-N4 -69°; C2-C3-N4-C5 170°; C3-N4-C5-C6 59°; C1-C2-C10-C11 51°; C2 on C10 equatorial", "energy_above_the_lowest_kj_per_mol": 13.93}
{"conformer": "4", "shape": "C1-C2-C3-N4 174°; C2-C3-N4-C5 103°; C3-N4-C5-C6 -173°; C1-C2-C10-C11 -156°; C2 on C10 equatorial", "energy_above_the_lowest_kj_per_mol": 14.13}
{"conformer": "5", "shape": "C1-C2-C3-N4 -79°; C2-C3-N4-C5 70°; C3-N4-C5-C6 176°; C1-C2-C10-C11 -82°; C2 on C10 equatorial", "energy_above_the_lowest_kj_per_mol": 14.73}

**C[C@H](CN[C@@H]1CSCS[C@H]1C(=O)OC1CCCCCC1)C1CCC1**

{"conformer": "1", "shape": "C1-C2-C3-N4 65°; C2-C3-N4-C5 -174°; C3-N4-C5-C6 -57°; S9-C10-C11-O12 -165°; C10-C11-O13-C14 177°; N4 on C5 axial; C11 on C10 axial", "energy_above_the_lowest_kj_per_mol": 0.00}
{"conformer": "2", "shape": "C1-C2-C3-N4 -66°; C2-C3-N4-C5 172°; C3-N4-C5-C6 -179°; S9-C10-C11-O12 21°; C10-C11-O13-C14 -175°; N4 on C5 axial; C11 on C10 axial", "energy_above_the_lowest_kj_per_mol": 5.24}
{"conformer": "3", "shape": "C1-C2-C3-N4 65°; C2-C3-N4-C5 -174°; C3-N4-C5-C6 -56°; S9-C10-C11-O12 -158°; C10-C11-O13-C14 -180°; N4 on C5 axial; C11 on C10 axial", "energy_above_the_lowest_kj_per_mol": 10.38}
{"conformer": "4", "shape": "C1-C2-C3-N4 -53°; C2-C3-N4-C5 159°; C3-N4-C5-C6 -178°; S9-C10-C11-O12 45°; C10-C11-O13-C14 -174°; N4 on C5 axial; C11 on C10 axial", "energy_above_the_lowest_kj_per_mol": 17.02}
{"conformer": "5", "shape": "C1-C2-C3-N4 57°; C2-C3-N4-C5 52°; C3-N4-C5-C6 -163°; S9-C10-C11-O12 -120°; C10-C11-O13-C14 -177°; N4 on C5 axial; C11 on C10 axial", "energy_above_the_lowest_kj_per_mol": 28.40}

**C[C@H](CNCc1ccc[nH]1)n1cnnc1/C=N/O**

{"conformer": "1", "shape": "C1-C2-C3-N4 55°; C2-C3-N4-C5 52°; C3-N4-C5-C6 68°; N4-C5-C6-C7 28°; C1-C2-N11-C12 27°", "energy_above_the_lowest_kj_per_mol": 0.00}
{"conformer": "2", "shape": "C1-C2-C3-N4 -167°; C2-C3-N4-C5 179°; C3-N4-C5-C6 -59°; N4-C5-C6-C7 -87°; C1-C2-N11-C12 -107°", "energy_above_the_lowest_kj_per_mol": 4.95}
{"conformer": "3", "shape": "C1-C2-C3-N4 -93°; C2-C3-N4-C5 88°; C3-N4-C5-C6 -175°; N4-C5-C6-C7 -131°; C1-C2-N11-C12 37°", "energy_above_the_lowest_kj_per_mol": 5.86}
{"conformer": "4", "shape": "C1-C2-C3-N4 -57°; C2-C3-N4-C5 -162°; C3-N4-C5-C6 -58°; N4-C5-C6-C7 -82°; C1-C2-N11-C12 35°", "energy_above_the_lowest_kj_per_mol": 8.20}
{"conformer": "5", "shape": "C1-C2-C3-N4 69°; C2-C3-N4-C5 -170°; C3-N4-C5-C6 -178°; N4-C5-C6-C7 138°; C1-C2-N11-C12 -116°", "energy_above_the_lowest_kj_per_mol": 12.38}

**C[C@](CNN)(CC(F)F)c1cc(CN)co1**

{"conformer": "1", "shape": "C1-C2-C3-N4 52°; C2-C3-N4-N5 178°; C3-N4-N5-H23 -84°; C1-C2-C6-C7 -174°; C2-C6-C7-F8 -73°", "energy_above_the_lowest_kj_per_mol": 0.00}
{"conformer": "2", "shape": "C1-C2-C3-N4 61°; C2-C3-N4-N5 91°; C3-N4-N5-H23 156°; C1-C2-C6-C7 -66°; C2-C6-C7-F8 73°", "energy_above_the_lowest_kj_per_mol": 4.04}
{"conformer": "3", "shape": "C1-C2-C3-N4 -59°; C2-C3-N4-N5 95°; C3-N4-N5-H23 90°; C1-C2-C6-C7 -53°; C2-C6-C7-F8 75°", "energy_above_the_lowest_kj_per_mol": 6.68}
{"conformer": "4", "shape": "C1-C2-C3-N4 -173°; C2-C3-N4-N5 179°; C3-N4-N5-H23 33°; C1-C2-C6-C7 51°; C2-C6-C7-F8 -70°", "energy_above_the_lowest_kj_per_mol": 8.15}
{"conformer": "5", "shape": "C1-C2-C3-N4 50°; C2-C3-N4-N5 -179°; C3-N4-N5-H23 -86°; C1-C2-C6-C7 52°; C2-C6-C7-F8 -79°", "energy_above_the_lowest_kj_per_mol": 8.22}

**C[C@H](CNN)/C(=N\OP(C)C)c1cccc([C@@H](O)S(N)(=O)=O)n1**

{"conformer": "1", "shape": "C1-C2-C3-N4 162°; C2-C3-N4-N5 -175°; C3-N4-N5-H31 -164°; C1-C2-C6-N7 58°; C6-N7-O8-P9 178°; hydrogen bond N4-H···O22 2.14 Å; hydrogen bond O18-H···O21 2.09 Å", "energy_above_the_lowest_kj_per_mol": 0.00}
{"conformer": "2", "shape": "C1-C2-C3-N4 160°; C2-C3-N4-N5 -62°; C3-N4-N5-H31 -70°; C1-C2-C6-N7 54°; C6-N7-O8-P9 176°; hydrogen bond O18-H···O21 1.97 Å", "energy_above_the_lowest_kj_per_mol": 5.06}
{"conformer": "3", "shape": "C1-C2-C3-N4 -179°; C2-C3-N4-N5 174°; C3-N4-N5-H31 86°; C1-C2-C6-N7 -88°; C6-N7-O8-P9 -173°; hydrogen bond N5-H···O21 2.27 Å; hydrogen bond O18-H···N23 2.04 Å", "energy_above_the_lowest_kj_per_mol": 12.21}
{"conformer": "4", "shape": "C1-C2-C3-N4 168°; C2-C3-N4-N5 84°; C3-N4-N5-H31 91°; C1-C2-C6-N7 53°; C6-N7-O8-P9 172°; hydrogen bond O18-H···N23 1.91 Å", "energy_above_the_lowest_kj_per_mol": 15.12}
{"conformer": "5", "shape": "C1-C2-C3-N4 176°; C2-C3-N4-N5 88°; C3-N4-N5-H31 24°; C1-C2-C6-N7 67°; C6-N7-O8-P9 -176°; hydrogen bond O18-H···N23 1.95 Å", "energy_above_the_lowest_kj_per_mol": 18.08}

**C[C@H](CNN)[C@H](O)Cc1cc(N)nnn1**

{"conformer": "1", "shape": "C1-C2-C3-N4 -69°; C2-C3-N4-N5 84°; C3-N4-N5-H23 -86°; C1-C2-C6-O7 61°; C2-C6-O7-H26 48°", "energy_above_the_lowest_kj_per_mol": 0.00}
{"conformer": "2", "shape": "C1-C2-C3-N4 173°; C2-C3-N4-N5 178°; C3-N4-N5-H23 32°; C1-C2-C6-O7 -159°; C2-C6-O7-H26 -56°", "energy_above_the_lowest_kj_per_mol": 0.74}
{"conformer": "3", "shape": "C1-C2-C3-N4 -175°; C2-C3-N4-N5 101°; C3-N4-N5-H23 34°; C1-C2-C6-O7 63°; C2-C6-O7-H26 -93°; hydrogen bond O7-H···N15 1.95 Å", "energy_above_the_lowest_kj_per_mol": 9.49}
{"conformer": "4", "shape": "C1-C2-C3-N4 -179°; C2-C3-N4-N5 -47°; C3-N4-N5-H23 -164°; C1-C2-C6-O7 -167°; C2-C6-O7-H26 5°", "energy_above_the_lowest_kj_per_mol": 12.32}
{"conformer": "5", "shape": "C1-C2-C3-N4 67°; C2-C3-N4-N5 179°; C3-N4-N5-H23 -156°; C1-C2-C6-O7 61°; C2-C6-O7-H26 72°", "energy_above_the_lowest_kj_per_mol": 17.65}